# Electron affinities of radicals, computed (isolated molecules, 298.15 K, ±0.02 eV)

{"radical": "[CH2]C(=O)c1ccc(OC(C)=O)nn1", "anion": "[CH2-]C(=O)c1ccc(OC(C)=O)nn1", "electron_affinity_ev": 2.389}
{"radical": "[CH2]C(=O)Oc1ccc(C(C)C)nn1", "anion": "[CH2-]C(=O)Oc1ccc(C(C)C)nn1", "electron_affinity_ev": 2.462}
{"radical": "[CH2]C(=O)Oc1ccc(C(C)(C)C)nn1", "anion": "[CH2-]C(=O)Oc1ccc(C(C)(C)C)nn1", "electron_affinity_ev": 2.473}
{"radical": "[CH2]C(=O)Oc1ccc(C(C)=O)nn1", "anion": "[CH2-]C(=O)Oc1ccc(C(C)=O)nn1", "electron_affinity_ev": 2.758}